# Reaction enthalpies from bond strengths (computed, isolated molecules, 298.15 K, bond dissociation enthalpies in kcal/mol, ±0.5 kcal/mol)

CC(=O)NCNS(=O)(=O)CBr + hydrogen chloride (Cl) → CC(=O)NCCl + NS(=O)(=O)CBr
Broken: C-N in CC(=O)NCNS(=O)(=O)CBr 89.2, Cl-H in hydrogen chloride (Cl) 103.0
Formed: C-Cl in CC(=O)NCCl 77.1, N-H in NS(=O)(=O)CBr 107.5
ΔH = 192.2 - 184.6 = 7.6 kcal/mol

O=CCC=CC1CO1 + ammonia (N) → NC=CCC=O + ethylene oxide (C1CO1)
Broken: C-C in O=CCC=CC1CO1 107.6, N-H in ammonia (N) 107.2
Formed: C-N in NC=CCC=O 104.7, C-H in ethylene oxide (C1CO1) 103.9
ΔH = 214.8 - 208.6 = 6.2 kcal/mol

C#Cc1cccc(S(=O)(=O)NCCN)c1 + hydrogen chloride (Cl) → C#Cc1cccc(S(=O)(=O)NCCCl)c1 + ammonia (N)
Broken: C-N in C#Cc1cccc(S(=O)(=O)NCCN)c1 88.6, Cl-H in hydrogen chloride (Cl) 103.0
Formed: C-Cl in C#Cc1cccc(S(=O)(=O)NCCCl)c1 85.6, N-H in ammonia (N) 107.2
ΔH = 191.6 - 192.8 = -1.2 kcal/mol